# Enthalpies of homolysis, calculated (isolated molecules, 298.15 K, machine-learned potential, ±0.6 kcal/mol)

## COC(=O)CC(=O)Nc1cccc(CN)c1

bond: radicals formed; enthalpy of homolysis (kcal/mol)
C-H: COC(=O)CC(=O)Nc1[c]ccc(CN)c1 + [H]; 113.7
C-N: COC(=O)CC([NH])=O + NCc1c[c]ccc1; 113.3
C-H: COC(=O)CC(=O)Nc1cc[c]c(CN)c1 + [H]; 113.2
C-H: COC(=O)CC(=O)Nc1c[c]cc(CN)c1 + [H]; 112.6
C-H: COC(=O)CC(=O)Nc1[c]c(CN)ccc1 + [H]; 112.6
C-O: C[O] + NCc1cccc(NC(=O)C[C]=O)c1; 102.1
N-H: COC(=O)CC(=O)Nc1cccc(C[NH])c1 + [H]; 100.4
C-H: [CH2]OC(=O)CC(=O)Nc1cccc(CN)c1 + [H]; 100.1
N-H: COC(=O)CC(=O)[N]c1cccc(CN)c1 + [H]; 99.0
C-C: COC(=O)CC(=O)Nc1c[c]ccc1 + [CH2]N; 95.3
C-H: COC(=O)[CH]C(=O)Nc1cccc(CN)c1 + [H]; 92.1
C-C: CO[C]=O + [CH2]C(=O)Nc1cccc(CN)c1; 90.6
C-O: [CH3] + NCc1cccc(NC(=O)CC([O])=O)c1; 90.6
C-N: COC(=O)C[C]=O + [NH]c1cccc(CN)c1; 87.0
C-C: [CH2]C(=O)OC + NCc1cccc(N[C]=O)c1; 84.3
C-H: COC(=O)CC(=O)Nc1cccc([CH]N)c1 + [H]; 80.5
C-N: [CH2]c1cccc(NC(=O)CC(=O)OC)c1 + [NH2]; 73.4

## COC(=O)CC(=O)Nc1cccc(F)c1

C-F: COC(=O)CC(=O)Nc1c[c]ccc1 + [F]; 126.6
C-H: COC(=O)CC(=O)Nc1cc[c]c(F)c1 + [H]; 115.9
C-H: COC(=O)CC(=O)Nc1[c]c(F)ccc1 + [H]; 115.6
C-H: COC(=O)CC(=O)Nc1[c]ccc(F)c1 + [H]; 114.5
C-N: COC(=O)CC([NH])=O + Fc1c[c]ccc1; 113.4
C-H: COC(=O)CC(=O)Nc1c[c]cc(F)c1 + [H]; 113.2
C-O: C[O] + O=[C]CC(=O)Nc1cccc(F)c1; 102.3
C-H: [CH2]OC(=O)CC(=O)Nc1cccc(F)c1 + [H]; 100.2
N-H: COC(=O)CC(=O)[N]c1cccc(F)c1 + [H]; 99.7
C-H: COC(=O)[CH]C(=O)Nc1cccc(F)c1 + [H]; 92.3
C-C: CO[C]=O + [CH2]C(=O)Nc1cccc(F)c1; 90.9
C-O: [CH3] + [O]C(=O)CC(=O)Nc1cccc(F)c1; 90.8
C-N: COC(=O)C[C]=O + [NH]c1cccc(F)c1; 87.8
C-C: [CH2]C(=O)OC + O=[C]Nc1cccc(F)c1; 85.2

## COC(=O)CC(=O)Nc1cccc(N(C)C)c1

C-H: COC(=O)CC(=O)Nc1[c]ccc(N(C)C)c1 + [H]; 114.6
C-N: COC(=O)CC([NH])=O + CN(C)c1c[c]ccc1; 113.4
C-H: COC(=O)CC(=O)Nc1c[c]cc(N(C)C)c1 + [H]; 112.4
C-H: COC(=O)CC(=O)Nc1cc[c]c(N(C)C)c1 + [H]; 111.9
C-H: COC(=O)CC(=O)Nc1[c]c(N(C)C)ccc1 + [H]; 111.3
C-O: C[O] + CN(C)c1cccc(NC(=O)C[C]=O)c1; 101.8
C-H: [CH2]OC(=O)CC(=O)Nc1cccc(N(C)C)c1 + [H]; 100.0
N-H: COC(=O)CC(=O)[N]c1cccc(N(C)C)c1 + [H]; 98.6
C-N: COC(=O)CC(=O)Nc1c[c]ccc1 + C[N]C; 95.1
C-H: COC(=O)[CH]C(=O)Nc1cccc(N(C)C)c1 + [H]; 92.0
C-C: CO[C]=O + [CH2]C(=O)Nc1cccc(N(C)C)c1; 90.5
C-O: [CH3] + CN(C)c1cccc(NC(=O)CC([O])=O)c1; 90.3
C-H: [CH2]N(C)c1cccc(NC(=O)CC(=O)OC)c1 + [H]; 89.9
C-N: COC(=O)C[C]=O + CN(C)c1cccc([NH])c1; 87.7
C-C: [CH2]C(=O)OC + CN(C)c1cccc(N[C]=O)c1; 84.3
C-N: C[N]c1cccc(NC(=O)CC(=O)OC)c1 + [CH3]; 70.0

## COC(=O)CC(=O)Nc1cccc(N)c1

C-H: COC(=O)CC(=O)Nc1[c]ccc(N)c1 + [H]; 114.5
C-H: COC(=O)CC(=O)Nc1cc[c]c(N)c1 + [H]; 113.9
C-H: COC(=O)CC(=O)Nc1[c]c(N)ccc1 + [H]; 113.8
C-N: COC(=O)CC([NH])=O + Nc1c[c]ccc1; 113.4
C-H: COC(=O)CC(=O)Nc1c[c]cc(N)c1 + [H]; 112.6
C-N: COC(=O)CC(=O)Nc1c[c]ccc1 + [NH2]; 104.5
C-O: C[O] + Nc1cccc(NC(=O)C[C]=O)c1; 101.9
C-H: [CH2]OC(=O)CC(=O)Nc1cccc(N)c1 + [H]; 100.1
N-H: COC(=O)CC(=O)[N]c1cccc(N)c1 + [H]; 99.2
C-H: COC(=O)[CH]C(=O)Nc1cccc(N)c1 + [H]; 92.1
N-H: COC(=O)CC(=O)Nc1cccc([NH])c1 + [H]; 91.4
C-C: CO[C]=O + [CH2]C(=O)Nc1cccc(N)c1; 90.6
C-O: [CH3] + Nc1cccc(NC(=O)CC([O])=O)c1; 90.3
C-N: COC(=O)C[C]=O + [NH]c1cccc(N)c1; 87.5
C-C: [CH2]C(=O)OC + Nc1cccc(N[C]=O)c1; 84.4